## Acidities of Fc1c(C=Cc2cccc3c2CNCC3)n[nH]c1C(F)(F)F, calculated (isolated molecules, 298.15 K, ±0.03 eV)

ion formed: atom | deprotonation enthalpy (eV)
- Fc1c(C=Cc2cccc3c2CNCC3)n[n-]c1C(F)(F)F: N | 14.231
- Fc1c(C=Cc2cccc3c2C[N-]CC3)n[nH]c1C(F)(F)F: N | 16.545